Calculated positions (Å), a relaxed molecule. Atoms in the order of the SMILES, hydrogens last

# N[C@](O)(Cc1ccc(F)cc1)C(F)(F)F

N1: at (-1.168, 1.497, -0.863)
C2: at (-0.764, 0.265, -1.496)
O3: at (-1.748, -0.707, -1.269)
C4: at (0.571, -0.335, -1.025)
C5: at (0.656, -0.428, 0.472)
C6: at (-0.016, -1.435, 1.167)
C7: at (0.036, -1.506, 2.553)
C8: at (0.770, -0.554, 3.238)
F9: at (0.827, -0.618, 4.578)
C10: at (1.452, 0.457, 2.588)
C11: at (1.386, 0.511, 1.200)
C12: at (-0.690, 0.540, -3.007)
F13: at (0.152, 1.553, -3.270)
F14: at (-1.882, 0.873, -3.500)
F15: at (-0.256, -0.524, -3.677)
H16: at (-1.069, 1.402, 0.140)
H17: at (-0.591, 2.274, -1.159)
H18: at (-2.596, -0.256, -1.340)
H19: at (0.673, -1.319, -1.479)
H20: at (1.380, 0.292, -1.402)
H21: at (-0.592, -2.165, 0.615)
H22: at (-0.478, -2.282, 3.101)
H23: at (2.022, 1.176, 3.159)
H24: at (1.923, 1.291, 0.676)

Aromatic bonds: C5:C6, C5:C11, C6:C7, C7:C8, C8:C10, C10:C11